Distorted molecules: computed positions (Å) and forces (meV/Å, ±9); atoms in the order of the SMILES, hydrogens last

C=C[C@H](C#CC)O/C=C/C=O

Energy above the relaxed shape: 4272 meV

atom x y z Fx Fy Fz
C1 -0.273 2.687 1.972 1677 -2797 -9138
C2 -0.045 1.465 2.184 -392 -5950 1476
C3 0.144 0.367 1.022 552 -2604 11708
C4 0.298 0.799 -0.152 -978 6484 -16685
C5 0.099 1.305 -1.356 1536 -2842 5142
C6 0.090 1.688 -2.813 4612 -1617 1089
O7 -0.935 -0.622 1.256 216 2601 774
C8 -0.729 -1.786 0.777 -590 -3871 -1585
C9 0.302 -2.266 -0.004 -2648 5401 3836
C10 0.194 -3.508 -0.426 3908 -6490 -5139
O11 1.106 -3.988 -1.212 -2115 937 1792
H12 0.006 2.891 0.888 -1067 497 1083
H13 -0.293 3.422 2.522 -688 6963 5984
H14 -0.100 1.012 3.198 120 122 -861
H15 1.120 -0.110 1.350 -979 -83 -87
H16 1.164 1.785 -3.358 -2227 -760 1638
H17 -0.528 1.094 -3.394 -1019 -1563 -863
H18 -0.256 2.617 -2.896 -1590 3870 -153
H19 -1.581 -2.513 0.948 900 1100 136
H20 1.024 -1.549 -0.230 1535 154 -872
H21 -0.582 -4.239 -0.244 -761 444 725

C=C/C=C/C=C\CCO

Energy above the relaxed shape: 267 meV

atom x y z Fx Fy Fz
C1 3.354 -1.180 2.458 20 -1 71
C2 2.526 -0.973 1.426 -38 18 -64
C3 1.424 -0.034 1.459 26 13 82
C4 0.601 0.189 0.416 -246 76 -304
C5 -0.497 1.133 0.472 -1537 961 -796
C6 -1.401 1.491 -0.520 4911 -4249 -465
C7 -1.334 0.825 -1.903 -628 693 542
C8 -2.368 -0.293 -2.010 12 32 -32
O9 -2.067 -1.378 -1.154 8 3 27
H10 4.167 -1.887 2.397 -5 0 -9
H11 3.229 -0.642 3.389 3 -4 -16
H12 2.671 -1.524 0.504 -3 1 -1
H13 1.271 0.515 2.383 -1 0 -1
H14 0.755 -0.372 -0.498 9 4 14
H15 -0.633 1.644 1.418 117 -41 134
H16 -2.123 2.154 -0.336 -2656 2463 712
H17 -0.355 0.419 -2.156 11 123 253
H18 -1.574 1.590 -2.645 -2 -60 -135
H19 -3.367 0.104 -1.799 3 -14 -5
H20 -2.376 -0.701 -3.019 1 -16 6
H21 -1.966 -1.025 -0.265 -2 1 -13

OOC/C=C\CS

Energy above the relaxed shape: 1014 meV

atom x y z Fx Fy Fz
O1 -0.122 1.954 0.932 1551 430 -1884
O2 0.468 0.749 1.523 -2331 -151 96
C3 -0.759 -0.067 1.625 4649 -2981 -1704
C4 -1.189 -0.649 0.238 -3600 409 3054
C5 -0.572 -0.849 -0.907 2606 417 1951
C6 0.935 -0.611 -1.076 -899 1196 3159
S7 1.045 0.924 -1.920 860 1814 -823
H8 0.339 1.950 0.011 -991 -33 1842
H9 -1.504 0.426 2.142 -1537 1219 713
H10 -0.359 -0.924 2.277 -825 921 -827
H11 -2.334 -0.919 0.368 2286 396 -801
H12 -1.095 -1.288 -1.675 -974 -810 -1821
H13 1.330 -1.306 -1.718 1067 -1992 -1018
H14 1.499 -0.477 -0.064 -1206 -759 -1890
H15 2.404 1.069 -1.900 -657 -75 -47

FC[C@H]1O[C@H]1c1ccc(Cl)cc1

Energy above the relaxed shape: 998 meV

atom x y z Fx Fy Fz
F1 2.279 0.861 2.151 -395 469 596
C2 2.208 -0.157 1.250 2280 -1664 160
C3 2.400 0.424 -0.090 -1119 530 -3116
O4 2.118 -0.489 -1.252 359 452 1411
C5 1.222 0.581 -1.022 -23 -259 792
C6 -0.206 0.254 -0.625 3682 -2465 -825
C7 -0.536 -1.110 -0.523 -150 496 168
C8 -1.800 -1.419 -0.146 -2365 -3556 426
C9 -2.771 -0.416 0.126 -499 -1687 531
Cl10 -4.410 -0.843 0.640 795 -100 -333
C11 -2.452 0.882 0.082 1535 2857 -1207
C12 -1.063 1.205 -0.366 -4778 2282 1560
H13 1.307 -0.759 1.354 -158 361 6
H14 3.097 -0.836 1.455 -1058 604 -99
H15 3.232 1.133 -0.318 -584 -924 661
H16 1.302 1.330 -1.775 38 690 -378
H17 0.211 -1.857 -0.713 77 -174 -130
H18 -2.149 -2.577 -0.072 888 3023 -129
H19 -3.250 1.676 0.236 1429 -1059 -82
H20 -0.796 2.247 -0.447 46 121 -12

CC(=O)C/C=C\[C@H](C=O)c1ccc([N+](=O)[O-])cc1

Energy above the relaxed shape: 7849 meV

atom x y z Fx Fy Fz
C1 2.848 1.739 -1.601 -4105 6068 -11243
C2 1.383 2.234 -1.417 97 -6134 -3785
O3 0.520 1.697 -2.156 1220 2100 1276
C4 1.093 2.880 -0.202 -3590 7800 -2129
C5 1.176 2.154 0.948 3102 -2735 7653
C6 0.342 1.271 1.554 -3188 4142 -9152
C7 -1.083 0.881 0.707 4179 -3124 10290
C8 -2.207 1.021 1.650 -1378 3724 4970
O9 -2.279 1.403 2.916 1191 -2273 -5654
C10 -0.951 -0.582 0.440 -340 6333 -5675
C11 -0.831 -0.677 -0.976 -517 -10271 4911
C12 -0.894 -2.181 -1.256 1092 3865 -4721
C13 -0.838 -3.169 -0.377 -1 -682 2275
N14 -0.904 -4.736 -0.805 910 9457 836
O15 -0.785 -4.835 -1.960 -2 -2828 -3436
O16 -0.975 -5.373 0.145 -535 -5396 3054
C17 -0.803 -2.782 0.968 -1965 -3387 1575
C18 -1.058 -1.496 1.372 1629 -4193 -4667
H19 3.319 2.760 -1.988 -5 -2300 1132
H20 2.954 0.969 -2.470 -630 1588 1331
H21 3.203 1.331 -0.872 4264 -3745 8727
H22 0.078 3.446 -0.273 818 -1566 -203
H23 1.626 3.861 -0.166 677 -947 256
H24 2.153 2.423 1.613 -2137 -952 -1506
H25 0.541 0.795 2.348 1322 -3277 5881
H26 -1.114 1.403 -0.086 -688 3808 -5517
H27 -3.139 1.013 1.128 -1142 -561 -183
H28 -0.965 -0.030 -1.713 -180 2956 -2591
H29 -0.825 -2.499 -2.318 -380 344 591
H30 -0.960 -3.562 1.762 709 592 -936
H31 -1.056 -1.329 2.306 -427 1596 6641

O=P(O)(O)Oc1ccc(CO)o1

Energy above the relaxed shape: 3838 meV

atom x y z Fx Fy Fz
O1 -2.632 -1.144 -1.945 35 -67 2
P2 -1.513 -1.930 -1.456 -171 29 -154
O3 -0.250 -1.994 -2.391 29 3 -2
O4 -1.809 -3.439 -1.135 22 10 26
O5 -0.874 -1.470 -0.072 -306 559 -141
C6 -0.431 -0.195 0.066 3955 -10408 3367
C7 -0.632 0.956 -0.161 -17859 6743 -11729
C8 0.053 1.953 0.183 6348 5159 3514
C9 1.001 1.244 0.840 1975 -166 1276
C10 2.213 1.598 1.616 85 -123 42
O11 2.056 1.413 3.015 3 14 32
O12 0.711 -0.100 0.768 2821 -861 1810
H13 -0.468 -1.736 -3.291 0 2 14
H14 -2.739 -3.579 -0.936 14 2 -3
H15 -1.793 1.183 -0.903 3369 -697 2146
H16 0.025 3.023 0.083 -347 -211 -196
H17 2.420 2.655 1.467 -4 6 10
H18 3.068 1.026 1.248 33 5 7
H19 1.863 0.486 3.170 -1 4 -20

OC[C@H]1CC[C@H](S)C1

Energy above the relaxed shape: 3759 meV

atom x y z Fx Fy Fz
O1 1.038 -1.838 0.881 1169 -3058 3322
C2 0.492 -0.866 1.838 -138 -2658 -2047
C3 -0.156 0.166 1.123 756 4220 -5559
C4 0.959 0.897 0.155 -4193 4771 -196
C5 0.399 1.114 -1.305 5323 -9591 1483
C6 -0.575 -0.210 -1.460 6199 1091 4912
S7 -1.516 -0.228 -2.763 -3038 -1067 -4665
C8 -1.146 -0.344 -0.042 -775 4034 764
H9 1.448 -2.651 1.525 -1749 3431 -2849
H10 1.274 -0.530 2.366 2676 1341 2409
H11 -0.262 -1.269 2.407 -1289 -1738 1877
H12 -0.478 1.086 1.715 -338 -1893 -354
H13 1.794 0.425 -0.012 4397 -3209 -87
H14 1.278 1.942 0.505 -569 -1433 74
H15 -0.195 1.792 -1.373 -6729 8454 -631
H16 1.162 1.194 -2.117 -503 -315 798
H17 0.181 -0.992 -1.598 -322 -281 -66
H18 -2.315 0.769 -2.493 -560 800 270
H19 -1.621 -1.246 0.136 -738 -1897 445
H20 -1.950 0.462 -0.043 424 -1001 100

C=CC(=C)C(C)(C)C

Energy above the relaxed shape: 525 meV

atom x y z Fx Fy Fz
C1 0.320 2.858 -0.781 14 -43 16
C2 0.708 1.670 -0.309 3 34 14
C3 0.125 0.377 -0.724 70 18 -27
C4 -0.171 0.167 -2.013 9 -2 11
C5 -0.094 -0.657 0.372 -34 -194 220
C6 -0.811 -1.898 -0.148 -52 -11 -26
C7 1.262 -1.090 0.945 -536 -2224 2339
C8 -0.936 -0.034 1.490 -32 12 -6
H9 0.797 3.770 -0.455 8 15 7
H10 -0.488 2.941 -1.494 -14 -1 -17
H11 1.488 1.644 0.444 -11 5 -12
H12 0.055 0.921 -2.754 -8 -1 8
H13 -0.625 -0.748 -2.361 -2 -7 1
H14 -0.228 -2.404 -0.917 9 -5 -3
H15 -1.787 -1.648 -0.564 12 7 0
H16 -0.962 -2.600 0.672 8 15 4
H17 1.079 -1.986 1.883 579 2672 -2790
H18 1.885 -1.530 0.167 -15 -159 117
H19 1.804 -0.256 1.388 -29 -132 157
H20 -1.910 0.278 1.110 -1 3 -8
H21 -1.094 -0.759 2.289 12 -8 -11
H22 -0.448 0.841 1.916 8 8 7